Conformers, computed (gas phase, atoms numbered as in the SMILES, hydrogens last, from a machine-learned potential, ±0.1 kcal/mol)

COc1ccc(C[C@H](O)[Si](C)(C)C)cc1

conformer	shape	ΔE (kcal/mol)
1	C1-O2-C3-C4 0°; C5-C6-C7-C8 95°; C6-C7-C8-O9 -60°; C7-C8-O9-H24 54°; C7-C8-Si10-C11 58°	0.00
2	C1-O2-C3-C4 0°; C5-C6-C7-C8 -84°; C6-C7-C8-O9 -59°; C7-C8-O9-H24 55°; C7-C8-Si10-C11 179°	0.17
3	C1-O2-C3-C4 1°; C5-C6-C7-C8 -76°; C6-C7-C8-O9 66°; C7-C8-O9-H24 -70°; C7-C8-Si10-C11 78°	1.35
4	C1-O2-C3-C4 180°; C5-C6-C7-C8 -76°; C6-C7-C8-O9 66°; C7-C8-O9-H24 -70°; C7-C8-Si10-C11 77°	1.36

FC(F)(F)Oc1cscc1CCC[C@H]1C[C@H]2CC[C@H]2N1

conformer	shape	ΔE (kcal/mol)
1	F1-C2-O5-C6 175°; C2-O5-C6-C7 77°; C9-C10-C11-C12 102°; C10-C11-C12-C13 179°; C11-C12-C13-C14 179°	0.00
2	F1-C2-O5-C6 173°; C2-O5-C6-C7 55°; C9-C10-C11-C12 -108°; C10-C11-C12-C13 55°; C11-C12-C13-C14 61°	0.31
3	F1-C2-O5-C6 174°; C2-O5-C6-C7 24°; C9-C10-C11-C12 -86°; C10-C11-C12-C13 -62°; C11-C12-C13-C14 -178°	0.43
4	F1-C2-O5-C6 173°; C2-O5-C6-C7 27°; C9-C10-C11-C12 -62°; C10-C11-C12-C13 -57°; C11-C12-C13-C14 -59°	0.74
5	F1-C2-O5-C6 60°; C2-O5-C6-C7 2°; C9-C10-C11-C12 106°; C10-C11-C12-C13 -63°; C11-C12-C13-C14 -176°	0.85

FC(F)(F)Oc1cscc1CCC[C@H]1C[C@H]2CC[C@@H]2N1

conformer	shape	ΔE (kcal/mol)
1	F1-C2-O5-C6 -173°; C2-O5-C6-C7 -54°; C9-C10-C11-C12 108°; C10-C11-C12-C13 -58°; C11-C12-C13-C14 -178°	0.00
2	F1-C2-O5-C6 65°; C2-O5-C6-C7 -78°; C9-C10-C11-C12 -107°; C10-C11-C12-C13 62°; C11-C12-C13-C14 176°	0.03
3	F1-C2-O5-C6 55°; C2-O5-C6-C7 77°; C9-C10-C11-C12 107°; C10-C11-C12-C13 -63°; C11-C12-C13-C14 178°	0.27
4	F1-C2-O5-C6 -56°; C2-O5-C6-C7 -78°; C9-C10-C11-C12 -107°; C10-C11-C12-C13 179°; C11-C12-C13-C14 63°	0.37
5	F1-C2-O5-C6 -60°; C2-O5-C6-C7 -2°; C9-C10-C11-C12 106°; C10-C11-C12-C13 -180°; C11-C12-C13-C14 -179°	0.45

FC(F)(F)Oc1cscc1CCC[C@H]1C[C@@H]2CC[C@@H]2N1

conformer	shape	ΔE (kcal/mol)
1	F1-C2-O5-C6 174°; C2-O5-C6-C7 82°; C9-C10-C11-C12 55°; C10-C11-C12-C13 82°; C11-C12-C13-C14 -63°	0.00
2	F1-C2-O5-C6 56°; C2-O5-C6-C7 13°; C9-C10-C11-C12 -57°; C10-C11-C12-C13 -57°; C11-C12-C13-C14 -55°	0.36
3	F1-C2-O5-C6 -179°; C2-O5-C6-C7 -1°; C9-C10-C11-C12 -102°; C10-C11-C12-C13 -174°; C11-C12-C13-C14 -56°	0.52
4	F1-C2-O5-C6 -61°; C2-O5-C6-C7 3°; C9-C10-C11-C12 -67°; C10-C11-C12-C13 -75°; C11-C12-C13-C14 71°	0.85
5	F1-C2-O5-C6 65°; C2-O5-C6-C7 -79°; C9-C10-C11-C12 -84°; C10-C11-C12-C13 -62°; C11-C12-C13-C14 -180°	0.92